## Computed heats of reaction (isolated molecules, 298.15 K, ±3 kJ/mol)

reaction: reaction enthalpy (kJ/mol)
CN(C)CNS(=O)(=O)CC=O + NO -> CN(C)CNS(=O)(=O)CC=NO + O: -65.6
CN(C)CNS(=O)(=O)CC=O + C#N -> CN(C)CNS(=O)(=O)CC(O)C#N: -69.7
CN(C)CNS(=O)(=O)CC=O + ClCl -> CN(C)C(Cl)NS(=O)(=O)CC=O + Cl: -147.8
CN(C)CNS(=O)(=O)CC=O + CN -> CN=CCS(=O)(=O)NCN(C)C + O: -34.9
CN(C)CNS(=O)(=O)CC=O + C -> CC=O + CN(C)CNS(C)(=O)=O: -4.6
CN(C)CNS(=O)(=O)CC=O + C -> C=O + CCS(=O)(=O)NCN(C)C: 23.7
CN(C)CNS(=O)(=O)CC=O + O -> CN(C)CNS(=O)(=O)CC(O)O: -42.9
CN(C)CNS(=O)(=O)CC=O + ClCl -> CN(C)CNS(=O)(=O)C(Cl)C=O + Cl: -107.7
CN(C)CNS(=O)(=O)CCN + ClCl -> CN(C)C(Cl)NS(=O)(=O)CCN + Cl: -141.9
CN(C)CNS(=O)(=O)CCN + ClCl -> CN(C)CNS(=O)(=O)C(Cl)CN + Cl: -107.0
CN(C)CNS(=O)(=O)CCN + C -> CCS(=O)(=O)NCN(C)C + CN: 15.9
CN(C)CNS(=O)(=O)CCN + C -> CCN + CN(C)CNS(C)(=O)=O: 14.7